Calculated positions (Å) and forces (eV/Å, ±0.009), distorted molecules. Atoms in the order of the SMILES, hydrogens last

C#CCCOC(=O)/C=C/c1ccc(F)cc1

Energy above the relaxed shape: 0.614 eV

atom x y z Fx Fy Fz
C1 6.516 1.749 0.198 0.055 -0.007 -0.012
C2 5.315 1.674 0.252 0.019 0.092 0.133
C3 3.859 1.568 0.272 0.196 0.409 -1.294
C4 3.384 1.008 -1.120 -2.503 -6.056 7.949
O5 1.915 0.935 -1.037 0.315 0.728 -0.851
C6 1.329 -0.068 -0.352 0.587 0.065 -0.088
O7 1.943 -0.922 0.240 0.031 -0.060 0.008
C8 -0.139 0.038 -0.435 0.011 0.089 -0.027
C9 -0.903 -0.867 0.189 0.007 -0.037 0.038
C10 -2.364 -0.911 0.217 0.017 -0.031 0.013
C11 -2.988 -1.865 1.027 0.027 0.013 -0.008
C12 -4.372 -1.949 1.108 -0.013 0.000 -0.002
C13 -5.126 -1.065 0.360 0.042 0.028 -0.035
F14 -6.463 -1.133 0.426 -0.020 -0.003 0.001
C15 -4.548 -0.110 -0.463 -0.017 -0.026 0.031
C16 -3.166 -0.040 -0.528 -0.025 0.014 0.002
H17 7.575 1.817 0.167 0.006 -0.004 -0.008
H18 3.418 2.558 0.386 0.041 0.037 0.110
H19 3.545 0.957 1.117 -0.161 -0.213 -0.355
H20 3.644 1.527 -1.879 1.503 3.519 -5.038
H21 3.718 -0.079 -1.117 -0.099 1.434 -0.548
H22 -0.537 0.867 -1.001 -0.003 -0.012 0.000
H23 -0.386 -1.647 0.739 -0.008 0.016 -0.008
H24 -2.379 -2.548 1.604 -0.008 0.006 -0.006
H25 -4.863 -2.680 1.732 -0.005 -0.004 0.004
H26 -5.178 0.555 -1.034 0.000 0.000 0.000
H27 -2.710 0.700 -1.171 0.008 0.005 -0.009

CC(=O)OC/C=N/O

Energy above the relaxed shape: 0.292 eV

atom x y z Fx Fy Fz
C1 -2.668 -0.369 -0.708 -0.027 -0.003 -0.023
C2 -1.309 0.260 -0.712 -0.013 -0.013 0.107
O3 -0.721 0.659 -1.684 0.037 0.012 -0.049
O4 -0.806 0.327 0.536 -0.084 0.067 0.026
C5 0.489 0.946 0.641 0.448 -0.652 -1.075
C6 1.578 -0.008 0.125 0.152 1.732 6.838
N7 2.404 -0.366 1.091 -1.337 0.309 -2.565
O8 3.366 -1.210 0.533 0.319 -0.156 0.282
H9 -3.341 0.218 -0.087 0.007 -0.005 -0.006
H10 -3.044 -0.420 -1.724 0.002 -0.001 0.018
H11 -2.609 -1.367 -0.278 0.006 0.005 -0.002
H12 0.495 1.849 0.035 -0.062 0.079 0.037
H13 0.612 1.186 1.691 0.203 -0.192 -0.053
H14 1.641 -0.306 -0.826 0.305 -1.141 -3.505
H15 3.920 -1.425 1.287 0.045 -0.042 -0.027

CO[C@H](C=O)/C=C\CN

Energy above the relaxed shape: 0.604 eV

atom x y z Fx Fy Fz
C1 1.737 -0.892 -2.115 0.012 0.037 -0.009
O2 0.703 -1.618 -1.483 -0.002 -0.024 0.009
C3 0.186 -0.946 -0.356 0.003 0.004 -0.037
C4 -0.697 -1.956 0.358 -0.003 -0.001 -0.007
O5 -1.184 -1.752 1.441 0.000 0.002 0.007
C6 -0.612 0.271 -0.726 -0.152 0.065 -0.171
C7 -0.725 1.382 0.008 1.293 -0.709 0.660
C8 0.027 1.559 1.357 -8.101 5.914 -0.949
N9 -0.942 1.315 2.489 1.134 -0.678 -0.165
H10 2.096 -1.502 -2.938 -0.006 0.000 0.002
H11 2.559 -0.703 -1.418 -0.003 -0.002 -0.009
H12 1.377 0.065 -2.500 0.004 -0.020 0.014
H13 0.994 -0.687 0.337 0.016 -0.016 -0.004
H14 -0.858 -2.899 -0.190 0.002 -0.004 -0.005
H15 -1.174 0.173 -1.648 -0.057 -0.064 -0.014
H16 -1.391 2.158 -0.354 0.121 0.098 0.309
H17 0.208 2.677 1.421 0.461 -1.343 -0.004
H18 0.829 1.043 1.447 5.080 -3.389 0.688
H19 -1.773 1.892 2.466 0.283 0.148 -0.396
H20 -1.250 0.353 2.412 -0.085 -0.018 0.085